Computed electron affinities of radicals (gas phase, 298.15 K, ±2 kJ/mol)

| radical | anion | electron affinity (kJ/mol) |
| --- | --- | --- |
| CN(C)N1CCN(C[O])CC1 | CN(C)N1CCN(C[O-])CC1 | 207 |
| O=S(=O)([N]c1cnsc1)c1ccnnn1 | O=S(=O)([N-]c1cnsc1)c1ccnnn1 | 360 |
| [O]CCC=NCc1ccccc1 | [O-]CCC=NCc1ccccc1 | 225 |
| Cc1cc([NH])cc(S)c1 | Cc1cc([NH-])cc(S)c1 | 178 |
| Cc1cc(N)cc([S])c1 | Cc1cc(N)cc([S-])c1 | 219 |
| [O]C1CCN(Cc2ccccc2)CC1 | [O-]C1CCN(Cc2ccccc2)CC1 | 203 |
| C=C(C)[C](O)C(=O)CCC(=O)O | C=C(C)[C-](O)C(=O)CCC(=O)O | 235 |
| C=C(C)C([O])C(=O)CCC(=O)O | C=C(C)C([O-])C(=O)CCC(=O)O | 256 |
| C=C(C)C(O)C(=O)[CH]CC(=O)O | C=C(C)C(O)C(=O)[CH-]CC(=O)O | 306 |
| C=C(C)C(O)C(=O)C[CH]C(=O)O | C=C(C)C(O)C(=O)C[CH-]C(=O)O | 248 |
| C=C(C)C(O)C(=O)CCC([O])=O | C=C(C)C(O)C(=O)CCC(=O)[O-] | 397 |
| [CH2]S(=O)(=O)C(Cl)Cl | [CH2-]S(=O)(=O)C(Cl)Cl | 281 |
| CS(=O)(=O)[C](Cl)Cl | CS(=O)(=O)[C-](Cl)Cl | 254 |
| CCC[C](C(=O)O)[Si](C)(C)C | CCC[C-](C(=O)O)[Si](C)(C)C | 205 |
| CCCC(C([O])=O)[Si](C)(C)C | CCCC(C(=O)[O-])[Si](C)(C)C | 332 |
| COC(=O)[CH]OC(=O)CC(N)=O | COC(=O)[CH-]OC(=O)CC(N)=O | 234 |
| COC(=O)COC(=O)[CH]C(N)=O | COC(=O)COC(=O)[CH-]C(N)=O | 279 |
| COC(=O)COC(=O)CC([NH])=O | COC(=O)COC(=O)CC([NH-])=O | 314 |
| [C]#CCC1CCC(B(O)O)C1 | [C-]#CCC1CCC(B(O)O)C1 | 355 |
| C#CCC1CCC(B([O])O)C1 | C#CCC1CCC(B([O-])O)C1 | 282 |
| CCC[N]Cc1ccccc1 | CCC[N-]Cc1ccccc1 | 111 |